Deprotonation enthalpies of CSC(N)C(=O)OCBr, calculated (isolated molecules, 298.15 K, ±2 kJ/mol)

ion formed	atom	deprotonation enthalpy (kJ/mol)
CS[C-](N)C(=O)OCBr	C	1463.3